# Computed heats of reaction (gas phase, 298.15 K, ±0.8 kcal/mol)

reaction	type	reaction enthalpy (kcal/mol)
CC(O)(C#N)CCc1cccc(C(C)(C)C)c1 ⇌ CC(=O)CCc1cccc(C(C)(C)C)c1 + hydrogen cyanide, C#N	reverse of the addition of hydrogen cyanide to the carbonyl group	12.6
CC(CCc1cccc(C(C)(C)C)c1)=NO + water, O ⇌ CC(=O)CCc1cccc(C(C)(C)C)c1 + hydroxylamine, NO	reverse of the oxime formation	11.1
CC(=O)CCc1cc(C(C)(C)C)ccc1[N+](=O)[O-] + water, O ⇌ CC(=O)CCc1cccc(C(C)(C)C)c1 + nitric acid, O[N+](=O)[O-]	reverse of the nitration of the aromatic ring with nitric acid	29.5
CC(=O)CCc1cccc(C(C)(C)C)c1Cl + hydrogen chloride, Cl ⇌ CC(=O)CCc1cccc(C(C)(C)C)c1 + chlorine, ClCl	reverse of the chlorination of the aromatic ring	25.7
acetaldehyde, CC=O + CCCc1cccc(C(C)(C)C)c1 ⇌ CC(=O)CCc1cccc(C(C)(C)C)c1 + methane, C	reverse of the exchange of groups with methane	-10.3
CC(O)(O)CCc1cccc(C(C)(C)C)c1 ⇌ CC(=O)CCc1cccc(C(C)(C)C)c1 + water, O	reverse of the hydration of the carbonyl group	5.4
CC(=O)CCc1cc(C(C)(C)C)ccc1Cl + hydrogen chloride, Cl ⇌ CC(=O)CCc1cccc(C(C)(C)C)c1 + chlorine, ClCl	reverse of the chlorination of the aromatic ring	30.8
CC(=O)CCc1cccc(C(C)(C)CCl)c1 + hydrogen chloride, Cl ⇌ CC(=O)CCc1cccc(C(C)(C)C)c1 + chlorine, ClCl	reverse of the chlorination of a saturated carbon	29.0
CC(=O)CCc1cc(C(C)=O)ccc1Cl + hydrogen chloride, Cl ⇌ CC(=O)CCc1cccc(C(C)=O)c1 + chlorine, ClCl	reverse of the chlorination of the aromatic ring	30.4
CC(=O)CCc1cccc(C(C)(O)C#N)c1 ⇌ CC(=O)CCc1cccc(C(C)=O)c1 + hydrogen cyanide, C#N	reverse of the addition of hydrogen cyanide to the carbonyl group	7.5
CN=C(C)c1cccc(CCC(C)=O)c1 + water, O ⇌ CC(=O)CCc1cccc(C(C)=O)c1 + methylamine, CN	reverse of the imine formation with methylamine	-0.5
COC(C)(O)CCc1cccc(C(C)=O)c1 ⇌ CC(=O)CCc1cccc(C(C)=O)c1 + methanol, CO	reverse of the addition of methanol to the carbonyl group	8.5
CC(=O)c1cccc(CC(Cl)C(C)=O)c1 + hydrogen chloride, Cl ⇌ CC(=O)CCc1cccc(C(C)=O)c1 + chlorine, ClCl	reverse of the chlorination of a saturated carbon	28.0
CC(=O)c1cccc(CCC(C)(O)C#N)c1 ⇌ CC(=O)CCc1cccc(C(C)=O)c1 + hydrogen cyanide, C#N	reverse of the addition of hydrogen cyanide to the carbonyl group	9.4
ethane, CC + CC(=O)c1cccc(CCC=O)c1 ⇌ CC(=O)CCc1cccc(C(C)=O)c1 + methane, C	reverse of the exchange of groups with methane	-10.4
CC(=O)c1cccc(CCC(C)(O)O)c1 ⇌ CC(=O)CCc1cccc(C(C)=O)c1 + water, O	reverse of the hydration of the carbonyl group	4.8
CC(=O)CCc1cc(C(C)C)cc([N+](=O)[O-])c1 + water, O ⇌ CC(=O)CCc1cccc(C(C)C)c1 + nitric acid, O[N+](=O)[O-]	reverse of the nitration of the aromatic ring with nitric acid	31.9
CC(=O)CCc1cccc(C(C)C)c1Cl + hydrogen chloride, Cl ⇌ CC(=O)CCc1cccc(C(C)C)c1 + chlorine, ClCl	reverse of the chlorination of the aromatic ring	29.8
CC(=O)CCc1cc(C(C)C)ccc1[N+](=O)[O-] + water, O ⇌ CC(=O)CCc1cccc(C(C)C)c1 + nitric acid, O[N+](=O)[O-]	reverse of the nitration of the aromatic ring with nitric acid	29.7
CC(=O)CCc1cccc(C(C)CCl)c1 + hydrogen chloride, Cl ⇌ CC(=O)CCc1cccc(C(C)C)c1 + chlorine, ClCl	reverse of the chlorination of a saturated carbon	29.1
CC(=O)CCc1cc(Cl)cc(C(C)C)c1 + hydrogen chloride, Cl ⇌ CC(=O)CCc1cccc(C(C)C)c1 + chlorine, ClCl	reverse of the chlorination of the aromatic ring	29.9
COC(C)(O)CCc1cccc(C(C)C)c1 ⇌ CC(=O)CCc1cccc(C(C)C)c1 + methanol, CO	reverse of the addition of methanol to the carbonyl group	9.0
2-butanone, CCC(C)=O + Cc1cccc(C(C)C)c1 ⇌ CC(=O)CCc1cccc(C(C)C)c1 + methane, C	reverse of the exchange of groups with methane	-3.3
CC(C)c1cccc(CCC(=O)CCl)c1 + hydrogen chloride, Cl ⇌ CC(=O)CCc1cccc(C(C)C)c1 + chlorine, ClCl	reverse of the chlorination of a saturated carbon	25.1
2-butanone, CCC(C)=O + Cc1cccc(C(F)(F)F)c1 ⇌ CC(=O)CCc1cccc(C(F)(F)F)c1 + methane, C	reverse of the exchange of groups with methane	-3.2
CC(=O)CCc1cc(Cl)cc(C(F)(F)F)c1 + hydrogen chloride, Cl ⇌ CC(=O)CCc1cccc(C(F)(F)F)c1 + chlorine, ClCl	reverse of the chlorination of the aromatic ring	28.6
CC(=O)CCc1ccc(Cl)c(C(F)(F)F)c1 + hydrogen chloride, Cl ⇌ CC(=O)CCc1cccc(C(F)(F)F)c1 + chlorine, ClCl	reverse of the chlorination of the aromatic ring	26.2
O=C(CCl)CCc1cccc(C(F)(F)F)c1 + hydrogen chloride, Cl ⇌ CC(=O)CCc1cccc(C(F)(F)F)c1 + chlorine, ClCl	reverse of the chlorination of a saturated carbon	24.6
CC(O)(O)CCc1cccc(C(F)(F)F)c1 ⇌ CC(=O)CCc1cccc(C(F)(F)F)c1 + water, O	reverse of the hydration of the carbonyl group	4.8
CC(=O)CCc1cc([N+](=O)[O-])cc(C(F)(F)F)c1 + water, O ⇌ CC(=O)CCc1cccc(C(F)(F)F)c1 + nitric acid, O[N+](=O)[O-]	reverse of the nitration of the aromatic ring with nitric acid	29.1
CC(O)CCc1cccc(C(F)(F)F)c1 ⇌ CC(=O)CCc1cccc(C(F)(F)F)c1 + hydrogen, [H][H]	reverse of the hydrogenation of the C=O bond	13.7
ethane, CC + O=CCCc1cccc(C(F)(F)F)c1 ⇌ CC(=O)CCc1cccc(C(F)(F)F)c1 + methane, C	reverse of the exchange of groups with methane	-10.4